**Computed enthalpies of homolysis of CC(=O)CC(O)C1CCC1 (gas phase, 298.15 K, ±2 kJ/mol)**

| bond | radicals formed | enthalpy of homolysis (kJ/mol) |
| --- | --- | --- |
| O-H | CC(=O)CC([O])C1CCC1 + [H] | 455 |
| C-H | CC(=O)CC(O)C1[CH]CC1 + [H] | 421 |
| C-H | CC(=O)CC(O)C1C[CH]C1 + [H] | 418 |
| C-H | CC(=O)CC(O)[C]1CCC1 + [H] | 418 |
| C-O | CC(=O)C[CH]C1CCC1 + [OH] | 409 |
| C-H | [CH2]C(=O)CC(O)C1CCC1 + [H] | 403 |
| C-H | CC(=O)[CH]C(O)C1CCC1 + [H] | 392 |
| C-H | CC(=O)C[C](O)C1CCC1 + [H] | 389 |
| C-C | CC(=O)C[CH]O + [CH]1CCC1 | 366 |
| C-C | C[C]=O + [CH2]C(O)C1CCC1 | 363 |
| C-C | [CH3] + O=[C]CC(O)C1CCC1 | 358 |
| C-C | [CH2]C(C)=O + O[CH]C1CCC1 | 347 |